## Deprotonation enthalpies, computed (isolated molecules, 298.15 K, machine-learned potential, ±2 kJ/mol)

### CC(C)(C)C1CC(C2CC2)CCC1=O

| ion formed | atom | deprotonation enthalpy (kJ/mol) |
| --- | --- | --- |
| CC(C)(C)[C-]1CC(C2CC2)CCC1=O | C | 1522.9 |
| CC(C)(C)C1CC(C2CC2)C[CH-]C1=O | C | 1527.5 |

### CC(C)(C)C1CC(CN)CCC1=O

| ion formed | atom | deprotonation enthalpy (kJ/mol) |
| --- | --- | --- |
| CC(C)(C)[C-]1CC(CN)CCC1=O | C | 1515.0 |
| CC(C)(C)C1CC(CN)C[CH-]C1=O | C | 1535.2 |
| CC(C)(C)C1CC(C[NH-])CCC1=O | N | 1620.7 |

### CC(C)(C)C1CC(CO)CCC1=O

| ion formed | atom | deprotonation enthalpy (kJ/mol) |
| --- | --- | --- |
| CC(C)(C)[C-]1CC(CO)CCC1=O | C | 1509.9 |
| CC(C)(C)C1CC(C[O-])CCC1=O | O | 1523.1 |
| CC(C)(C)C1CC(CO)C[CH-]C1=O | C | 1528.0 |